Bond dissociation enthalpies, computed (isolated molecules, 298.15 K, ±0.02 eV):

O=CCc1ccccn1

bond: radicals formed, bond dissociation enthalpy (eV)
- C-C: [CH]=O (formyl radical) + [CH2]c1ccccn1, 3.142
- C-C: [CH2]C=O + [c]1ccccn1, 3.997
- C-H: O=[C]Cc1ccccn1 + [H] (hydrogen atom), 3.891
- C-H: O=C[CH]c1ccccn1 + [H] (hydrogen atom), 3.660
- C-H: O=CCc1[c]cccn1 + [H] (hydrogen atom), 4.909
- C-H: O=CCc1c[c]ccn1 + [H] (hydrogen atom), 4.862
- C-H: O=CCc1cc[c]cn1 + [H] (hydrogen atom), 4.932
- C-H: O=CCc1ccc[c]n1 + [H] (hydrogen atom), 4.663

O=CCc1cnc[nH]1

- C-C: [CH]=O (formyl radical) + [CH2]c1cnc[nH]1, 3.058
- C-C: [CH2]C=O + [c]1cnc[nH]1, 4.547
- C-H: O=[C]Cc1cnc[nH]1 + [H] (hydrogen atom), 3.906
- C-H: O=C[CH]c1cnc[nH]1 + [H] (hydrogen atom), 3.232
- C-H: O=CCc1[c]nc[nH]1 + [H] (hydrogen atom), 5.078
- C-H: O=CCc1cn[c][nH]1 + [H] (hydrogen atom), 5.066
- N-H: O=CCC1=CN=C[N]1 + [H] (hydrogen atom), 4.134